Computed enthalpies of isomers (gas phase, 298.15 K):

**C11H14O2S (±0.01 eV)**

isomer	relative enthalpy (eV)
COCc1cccc(/C=C/[S@](C)=O)c1	0.000
COCc1cccc(/C=C\[S@](C)=O)c1	0.160

**C8H13N (±0.008 eV)**

isomer	relative enthalpy (eV)
CC#CC/C=C/N(C)C	0.000
CC#CC/C=C\N(C)C	0.167

**C7H11NO4 (±0.02 eV)**

isomer	relative enthalpy (eV)
COC(=O)[C@]1(C(C)=O)NCCO1	0.000
O=C(O)O/N=C\[C@H]1CCCOC1	0.792
COC(=O)ON[C@H]1C[C@@H]1C(C)=O	1.564
CO[C@]1(C#N)CO[C@H]1OCCO	1.918
COC(=O)[C@@]1([N+](=O)[O-])C[C@H](C)C1	2.580

**C8H15NO (±0.009 eV)**

isomer	relative enthalpy (eV)
CC(=O)C/C=C/CN(C)C	0.000
CC(=O)C/C=C\CN(C)C	0.010